Proton affinities (computed, gas phase, 298.15 K, ±1.9 kJ/mol):

**CSCC(C)(C)CN**

ion formed: atom | proton affinity (kJ/mol)
- CSCC(C)(C)C[NH3+]: N | 955
- C[SH+]CC(C)(C)CN: S | 869

**C=CC(=C)S(C)=O**

- C=CC(=C)S(C)=[OH+]: O | 887

**O=C1OCC1CCO**

- OCCC1COC1=[OH+]: O | 859

**CSC1CCN=N1**

- C[SH+]C1CCN=N1: S | 823

**C1CC2CNCC12**

- C1CC2C[NH2+]CC12: N | 953

**CCC(=S)CC(=O)O**

- CCC(=[SH+])CC(=O)O: S | 855
- CCC(=S)CC(O)=[OH+]: O | 849

**NC(=O)CC(N)CCl**

- NC(=O)CC([NH3+])CCl: N | 953

**CSCN(C)C(=O)CF**

- CSCN(C)C(=[OH+])CF: O | 888
- C[SH+]CN(C)C(=O)CF: S | 846